Reaction enthalpies from bond strengths, calculated (isolated molecules, 298.15 K, bond dissociation enthalpies in kJ/mol, ±2 kJ/mol)

CN(C)c1cccnc1[N+](=O)[O-] + N (ammonia) → CN(C)N + O=[N+]([O-])c1ccccn1 (2-nitropyridine)
Broken: N-C in CN(C)c1cccnc1[N+](=O)[O-] 390.6, N-H in N (ammonia) 448.6
Formed: N-N in CN(C)N 260.9, C-H in O=[N+]([O-])c1ccccn1 (2-nitropyridine) 482.2
ΔH = 839.2 - 743.1 = 96.1 kJ/mol